## Calculated reaction enthalpies from bond strengths (gas phase, 298.15 K, bond dissociation enthalpies in kJ/mol, ±2 kJ/mol)

N#CC(N)(CBr)c1ccccc1 + N -> NN + N#CC(CBr)c1ccccc1; broken N-C in N#CC(N)(CBr)c1ccccc1 285.8, N-H in N 448.6; formed N-N in NN 273.5, C-H in N#CC(CBr)c1ccccc1 336.0; ΔH 734.4 - 609.5 = 124.9 kJ/mol

CC1CC(Br)C(=O)O1 + ClCl -> CCl + O=C1OC(Cl)CC1Br; broken C-C in CC1CC(Br)C(=O)O1 382.5, Cl-Cl in ClCl 242.0; formed C-Cl in CCl 349.7, C-Cl in O=C1OC(Cl)CC1Br 345.6; ΔH 624.5 - 695.3 = -70.8 kJ/mol

COc1ccc(N(C)C)nc1 + Cl -> CN(C)c1ccc(Cl)cn1 + CO; broken C-O in COc1ccc(N(C)C)nc1 422.1, Cl-H in Cl 431.1; formed C-Cl in CN(C)c1ccc(Cl)cn1 409.3, O-H in CO 438.1; ΔH 853.2 - 847.4 = 5.8 kJ/mol

Cc1cccc(C#N)c1C + C -> CC + Cc1cccc(C#N)c1; broken C-C in Cc1cccc(C#N)c1C 442.4, C-H in C 438.0; formed C-C in CC 376.5, C-H in Cc1cccc(C#N)c1 478.4; ΔH 880.4 - 854.9 = 25.5 kJ/mol